Calculated vibrations (isolated molecules, harmonic)

c1ccc([C@H]2C[C@@H]2c2cccs2)cc1, C13H12S:

Harmonic vibrations (cm^-1): 8, 25, 55, 92, 132, 202, 256, 319, 377, 411, 423, 468, 519, 565, 575, 618, 627, 707, 710, 711, 748, 759, 785, 840, 861, 867, 901, 914, 925, 936, 952, 990, 1006, 1015, 1023, 1051, 1057, 1078, 1096, 1099, 1104, 1134, 1154, 1172, 1195, 1215, 1249, 1268, 1314, 1344, 1351, 1387, 1431, 1479, 1486, 1502, 1537, 1587, 1628, 1654, 3143, 3147, 3152, 3170, 3176, 3187, 3195, 3207, 3211, 3225, 3238, 3255
Zero-point energy: 551 kJ/mol
Entropy at 298.15 K (vibrations below 60 cm^-1 counted as 60): 455.9 J/(mol K)
Rotational constants (GHz): 1.804, 0.297, 0.261

c1ccc([C@H]2C[C@@H]2c2ccncc2)cc1, C14H13N:

Harmonic vibrations (cm^-1): 32, 52, 60, 94, 174, 212, 230, 352, 361, 386, 410, 412, 513, 531, 577, 590, 627, 677, 708, 749, 758, 772, 791, 825, 853, 876, 885, 918, 929, 970, 979, 985, 1003, 1003, 1008, 1013, 1019, 1052, 1066, 1091, 1099, 1106, 1108, 1135, 1173, 1200, 1204, 1233, 1246, 1253, 1274, 1318, 1349, 1361, 1382, 1435, 1453, 1483, 1507, 1535, 1540, 1606, 1631, 1649, 1656, 3142, 3160, 3166, 3168, 3169, 3170, 3174, 3188, 3188, 3192, 3196, 3209, 3234
Zero-point energy: 609 kJ/mol
Entropy at 298.15 K (vibrations below 60 cm^-1 counted as 60): 456.4 J/(mol K)
Rotational constants (GHz): 1.753, 0.264, 0.262

c1ccc(C[C@H]2C[C@H]2C2CCC2)cc1, C14H18:

Harmonic vibrations (cm^-1): 34, 39, 75, 99, 119, 163, 187, 261, 324, 338, 364, 408, 411, 477, 519, 597, 627, 634, 708, 738, 757, 784, 812, 822, 857, 864, 883, 907, 919, 935, 950, 959, 986, 997, 1003, 1009, 1019, 1031, 1051, 1056, 1067, 1095, 1117, 1138, 1145, 1172, 1200, 1202, 1206, 1226, 1236, 1252, 1256, 1257, 1264, 1275, 1284, 1312, 1328, 1344, 1363, 1420, 1451, 1480, 1483, 1490, 1491, 1505, 1518, 1534, 1632, 1654, 3027, 3048, 3050, 3056, 3064, 3076, 3109, 3115, 3128, 3131, 3134, 3155, 3164, 3175, 3186, 3194, 3206, 3224
Zero-point energy: 744 kJ/mol
Entropy at 298.15 K (vibrations below 60 cm^-1 counted as 60): 466.1 J/(mol K)
Rotational constants (GHz): 0.995, 0.535, 0.414

c1ccc(C[C@H]2C[C@@H]2C2CCC2)cc1, C14H18:

Harmonic vibrations (cm^-1): 14, 34, 55, 86, 115, 134, 198, 269, 306, 330, 367, 409, 413, 441, 511, 587, 626, 629, 710, 755, 758, 783, 812, 826, 857, 886, 896, 913, 923, 935, 950, 963, 977, 985, 1003, 1004, 1019, 1047, 1050, 1059, 1080, 1090, 1113, 1122, 1140, 1172, 1198, 1202, 1219, 1219, 1232, 1237, 1255, 1258, 1259, 1275, 1286, 1310, 1329, 1335, 1362, 1395, 1455, 1481, 1487, 1490, 1491, 1508, 1519, 1532, 1632, 1654, 3030, 3035, 3051, 3055, 3065, 3075, 3111, 3115, 3126, 3130, 3135, 3142, 3167, 3170, 3184, 3193, 3206, 3224
Zero-point energy: 743 kJ/mol
Entropy at 298.15 K (vibrations below 60 cm^-1 counted as 60): 472.9 J/(mol K)
Rotational constants (GHz): 1.121, 0.406, 0.331

c1ccc(C[C@H]2C[C@H]2[C@H]2CO2)cc1, C12H14O:

Harmonic vibrations (cm^-1): 31, 57, 85, 116, 150, 212, 243, 318, 346, 364, 413, 489, 512, 568, 629, 630, 713, 738, 751, 819, 822, 850, 860, 864, 900, 923, 942, 991, 995, 1004, 1011, 1018, 1051, 1059, 1071, 1094, 1109, 1124, 1139, 1146, 1165, 1172, 1181, 1200, 1225, 1236, 1251, 1290, 1329, 1338, 1364, 1394, 1427, 1452, 1487, 1495, 1505, 1528, 1533, 1632, 1653, 3039, 3109, 3113, 3134, 3140, 3149, 3159, 3163, 3170, 3183, 3192, 3204, 3210, 3234
Zero-point energy: 605 kJ/mol
Entropy at 298.15 K (vibrations below 60 cm^-1 counted as 60): 441.8 J/(mol K)
Rotational constants (GHz): 1.565, 0.525, 0.438

c1ccc(C[C@H]2C[C@@H]2[C@@H]2CO2)cc1, C12H14O:

Harmonic vibrations (cm^-1): 22, 43, 58, 97, 154, 201, 228, 325, 335, 372, 411, 448, 510, 574, 597, 629, 711, 753, 762, 815, 826, 856, 858, 893, 909, 920, 940, 984, 987, 1003, 1007, 1019, 1050, 1071, 1081, 1090, 1104, 1119, 1130, 1142, 1167, 1173, 1181, 1198, 1221, 1234, 1246, 1288, 1325, 1333, 1355, 1364, 1425, 1452, 1488, 1489, 1509, 1529, 1533, 1632, 1654, 3031, 3077, 3112, 3129, 3141, 3151, 3158, 3168, 3168, 3185, 3194, 3207, 3208, 3236
Zero-point energy: 604 kJ/mol
Entropy at 298.15 K (vibrations below 60 cm^-1 counted as 60): 448.7 J/(mol K)
Rotational constants (GHz): 1.627, 0.409, 0.384